## Electron affinities of radicals, calculated (gas phase, 298.15 K, from a machine-learned potential, ±0.02 eV)

radical: anion; electron affinity (eV)
- COCS[CH]C#N: COCS[CH-]C#N; 1.957
- COC(=O)[CH]SCSC: COC(=O)[CH-]SCSC; 2.029
- COCS[CH]C(=O)O: COCS[CH-]C(=O)O; 2.131
- COCSCC([O])=O: COCSCC(=O)[O-]; 3.643